**Calculated vibrations (gas phase, harmonic)**

O=C(Nc1ccccn1)N[C@@]12CCCCC[C@@H]1O2, C13H17N3O2:

Vibrational wavenumbers, cm⁻¹: 19, 42, 64, 83, 99, 111, 170, 200, 225, 253, 279, 313, 327, 365, 396, 410, 450, 454, 470, 517, 518, 556, 569, 627, 670, 675, 684, 749, 759, 767, 789, 790, 819, 855, 872, 884, 905, 908, 960, 982, 984, 1004, 1004, 1013, 1046, 1062, 1069, 1074, 1103, 1123, 1131, 1150, 1169, 1170, 1225, 1231, 1248, 1266, 1286, 1294, 1304, 1329, 1346, 1359, 1376, 1387, 1394, 1396, 1401, 1439, 1487, 1490, 1490, 1498, 1508, 1514, 1522, 1528, 1589, 1631, 1657, 1760, 3008, 3031, 3034, 3046, 3050, 3065, 3079, 3082, 3094, 3102, 3157, 3184, 3189, 3204, 3223, 3447, 3639
Zero-point energy: 184.8 kcal/mol
Entropy at 298.15 K (vibrations below 60 cm^-1 counted as 60): 521.4 J/(mol K)
Rotational constants (GHz): 1.098, 0.208, 0.199

CC(C)[C@@H]1CC[C@H](c2ccccc2)[C@H](C#N)C1, C16H21N:

Vibrational wavenumbers, cm⁻¹: 39, 46, 65, 75, 89, 142, 173, 187, 206, 220, 231, 257, 271, 296, 320, 358, 404, 412, 436, 453, 475, 525, 554, 594, 625, 661, 683, 713, 754, 778, 790, 843, 860, 888, 918, 928, 928, 930, 944, 975, 985, 990, 1007, 1016, 1020, 1050, 1054, 1081, 1098, 1112, 1122, 1144, 1174, 1182, 1189, 1206, 1215, 1226, 1242, 1265, 1279, 1305, 1311, 1333, 1336, 1345, 1360, 1360, 1370, 1392, 1402, 1404, 1406, 1410, 1427, 1488, 1491, 1494, 1495, 1506, 1512, 1516, 1518, 1535, 1632, 1653, 2284, 2993, 3013, 3028, 3036, 3038, 3042, 3051, 3052, 3068, 3084, 3099, 3102, 3104, 3107, 3110, 3122, 3165, 3183, 3191, 3200, 3209
Zero-point energy: 210.1 kcal/mol
Entropy at 298.15 K (vibrations below 60 cm^-1 counted as 60): 532.5 J/(mol K)
Rotational constants (GHz): 1.135, 0.245, 0.227

CS[C@@H](Cc1cccs1)OC(C)=O, C9H12O2S2:

Vibrational wavenumbers, cm⁻¹: 18, 39, 48, 58, 77, 94, 108, 167, 177, 209, 233, 268, 306, 355, 448, 456, 522, 574, 598, 604, 645, 690, 709, 742, 761, 830, 840, 861, 874, 916, 954, 979, 982, 994, 1043, 1063, 1070, 1091, 1103, 1178, 1225, 1258, 1265, 1298, 1351, 1367, 1375, 1397, 1409, 1472, 1477, 1480, 1482, 1486, 1489, 1579, 1803, 3053, 3055, 3064, 3103, 3116, 3142, 3146, 3154, 3182, 3204, 3225, 3254
Zero-point energy: 122.4 kcal/mol
Entropy at 298.15 K (vibrations below 60 cm^-1 counted as 60): 513.3 J/(mol K)
Rotational constants (GHz): 0.996, 0.420, 0.342

CN(C)C(=O)/C=C\[C@@H](O)[Si](C)(C)C, C9H19NO2Si:

Vibrational wavenumbers, cm⁻¹: 24, 32, 50, 71, 93, 110, 123, 133, 143, 156, 166, 173, 198, 210, 216, 232, 255, 283, 315, 374, 408, 423, 480, 585, 607, 656, 677, 680, 701, 704, 719, 734, 764, 794, 817, 864, 868, 876, 899, 933, 995, 1007, 1087, 1118, 1134, 1141, 1171, 1180, 1252, 1285, 1288, 1296, 1310, 1318, 1411, 1438, 1452, 1455, 1462, 1464, 1466, 1469, 1472, 1477, 1487, 1501, 1510, 1518, 1554, 1649, 1688, 3014, 3024, 3028, 3029, 3030, 3033, 3089, 3095, 3105, 3108, 3110, 3112, 3122, 3126, 3133, 3166, 3178, 3184, 3572
Zero-point energy: 169.9 kcal/mol
Entropy at 298.15 K (vibrations below 60 cm^-1 counted as 60): 568.5 J/(mol K)
Rotational constants (GHz): 1.454, 0.343, 0.327

CC(=O)c1cnc(N)c(B(O)O)n1, C6H8BN3O3:

Vibrational wavenumbers, cm⁻¹: 50, 64, 76, 123, 131, 139, 210, 216, 287, 310, 332, 365, 429, 433, 531, 535, 551, 559, 594, 601, 624, 675, 680, 703, 775, 826, 933, 964, 986, 1026, 1046, 1051, 1067, 1132, 1153, 1241, 1305, 1362, 1375, 1400, 1439, 1449, 1470, 1478, 1515, 1585, 1599, 1652, 1746, 3054, 3126, 3169, 3203, 3598, 3743, 3774, 3854
Zero-point energy: 97.7 kcal/mol
Entropy at 298.15 K (vibrations below 60 cm^-1 counted as 60): 465.8 J/(mol K)
Rotational constants (GHz): 1.335, 0.567, 0.399